Molecules relaxed and distorted: calculated positions (Å); atoms in the order of the SMILES, hydrogens last

CCC[C@H](C(=O)O)[C@@H]1CO1

0.618 eV higher:
atom x y z
C1 -2.718 1.311 0.659
C2 -1.769 0.154 0.381
C3 -0.356 0.636 0.085
C4 0.578 -0.569 -0.333
C5 0.724 -1.420 0.964
O6 1.157 -1.091 2.038
O7 0.265 -2.659 0.709
C8 1.987 0.052 -0.532
C9 2.391 0.336 -1.905
O10 2.883 -0.820 -1.219
H11 -2.771 1.987 -0.195
H12 -3.726 0.956 0.866
H13 -2.383 1.888 1.520
H14 -1.753 -0.517 1.243
H15 -2.136 -0.433 -0.464
H16 -0.371 1.319 -0.768
H17 0.027 1.196 0.941
H18 0.272 -1.076 -1.088
H19 0.378 -3.162 1.526
H20 2.446 0.611 0.277
H21 3.132 1.101 -2.099
H22 1.699 0.126 -2.711

Relaxed:
atom x y z
C1 -2.718 1.311 0.659
C2 -1.769 0.154 0.381
C3 -0.356 0.636 0.085
C4 0.619 -0.500 -0.231
C5 0.724 -1.420 0.964
O6 1.157 -1.091 2.038
O7 0.265 -2.659 0.709
C8 1.987 0.052 -0.532
C9 2.391 0.336 -1.905
O10 2.883 -0.820 -1.219
H11 -2.771 1.987 -0.195
H12 -3.726 0.956 0.866
H13 -2.383 1.888 1.520
H14 -1.753 -0.517 1.243
H15 -2.136 -0.433 -0.464
H16 -0.371 1.319 -0.768
H17 0.027 1.196 0.941
H18 0.272 -1.076 -1.088
H19 0.378 -3.162 1.526
H20 2.446 0.611 0.277
H21 3.132 1.101 -2.099
H22 1.699 0.126 -2.711

C#CCCc1cccc(CO)c1

7.881 eV higher:
atom x y z
C1 -1.892 4.084 2.230
C2 -1.311 2.981 2.007
C3 -0.460 1.743 1.364
C4 -0.548 1.636 -0.110
C5 0.387 0.598 -0.470
C6 1.702 0.542 -0.616
C7 2.350 -0.687 -1.036
C8 1.755 -1.887 -1.262
C9 0.319 -2.004 -0.786
C10 -0.398 -3.061 -0.969
O11 -1.188 -3.312 0.237
C12 -0.399 -0.729 -0.582
H13 -2.570 4.960 2.637
H14 0.405 1.939 2.001
H15 -0.962 0.936 1.865
H16 -1.336 1.624 -0.617
H17 0.143 2.826 -0.384
H18 2.263 1.481 -0.425
H19 3.509 -0.529 -1.374
H20 2.079 -2.633 -1.467
H21 0.298 -3.921 -1.007
H22 -1.190 -3.119 -1.953
H23 -0.717 -3.452 1.088
H24 -1.470 -0.811 -0.305

Relaxed:
atom x y z
C1 -1.904 4.029 2.323
C2 -1.295 3.045 1.987
C3 -0.563 1.863 1.538
C4 -0.472 1.786 0.007
C5 0.271 0.555 -0.432
C6 1.645 0.599 -0.674
C7 2.337 -0.551 -1.032
C8 1.661 -1.762 -1.145
C9 0.291 -1.826 -0.912
C10 -0.456 -3.126 -1.047
O11 -1.301 -3.399 0.061
C12 -0.393 -0.663 -0.555
H13 -2.440 4.893 2.628
H14 0.443 1.874 1.961
H15 -1.055 0.965 1.916
H16 -1.481 1.784 -0.406
H17 0.028 2.680 -0.364
H18 2.172 1.540 -0.585
H19 3.401 -0.506 -1.217
H20 2.199 -2.661 -1.418
H21 0.255 -3.940 -1.209
H22 -1.120 -3.092 -1.910
H23 -0.760 -3.368 0.853
H24 -1.458 -0.716 -0.369

CC(=O)Oc1ccnc(CF)n1

Relaxed:
atom x y z
C1 0.596 2.884 2.278
C2 0.346 1.445 1.955
O3 0.104 0.570 2.734
O4 0.415 1.266 0.598
C5 0.240 0.018 0.055
C6 0.818 -1.127 0.584
C7 0.597 -2.287 -0.140
N8 -0.115 -2.317 -1.267
C9 -0.610 -1.146 -1.665
C10 -1.403 -1.211 -2.942
F11 -1.913 0.010 -3.294
N12 -0.468 0.028 -1.058
H13 -0.131 3.502 1.758
H14 1.584 3.169 1.923
H15 0.522 3.031 3.349
H16 1.389 -1.121 1.496
H17 1.008 -3.230 0.196
H18 -0.757 -1.569 -3.745
H19 -2.224 -1.916 -2.815

0.869 eV higher:
atom x y z
C1 0.569 2.926 2.295
C2 0.312 1.464 1.952
O3 0.102 0.512 2.746
O4 0.335 1.307 0.593
C5 0.245 0.016 0.045
C6 0.753 -1.126 0.602
C7 0.576 -2.310 -0.152
N8 -0.145 -2.281 -1.275
C9 -0.604 -1.109 -1.668
C10 -1.450 -1.196 -2.869
F11 -1.948 0.053 -3.253
N12 -0.456 -0.042 -1.067
H13 -0.125 3.525 1.776
H14 1.580 3.235 1.959
H15 0.557 3.064 3.352
H16 1.421 -1.080 1.531
H17 1.055 -3.236 0.183
H18 -0.704 -1.546 -3.708
H19 -2.276 -1.897 -2.820